# Conformers (computed, gas phase, atoms numbered as in the SMILES, hydrogens last, ±0.4 kJ/mol)

## C/C=C\C=C\Cc1ccccc1

conformer  shape                                                 energy above the lowest (kJ/mol)
1          C2-C3-C4-C5 180°; C4-C5-C6-C7 0°; C5-C6-C7-C8 89°     0.0
2          C2-C3-C4-C5 179°; C4-C5-C6-C7 119°; C5-C6-C7-C8 112°  1.4
3          C2-C3-C4-C5 42°; C4-C5-C6-C7 118°; C5-C6-C7-C8 120°   12.2
4          C2-C3-C4-C5 41°; C4-C5-C6-C7 117°; C5-C6-C7-C8 112°   12.3
5          C2-C3-C4-C5 41°; C4-C5-C6-C7 1°; C5-C6-C7-C8 87°      13.7

## C/C=C/C=C/NC(C)=O

conformer  shape                                                   energy above the lowest (kJ/mol)
1          C2-C3-C4-C5 -180°; C4-C5-N6-C7 -180°; C5-N6-C7-C8 178°  0.0
2          C2-C3-C4-C5 -180°; C4-C5-N6-C7 -180°; C5-N6-C7-C8 0°    5.5
3          C2-C3-C4-C5 179°; C4-C5-N6-C7 -1°; C5-N6-C7-C8 -177°    8.3
4          C2-C3-C4-C5 33°; C4-C5-N6-C7 -177°; C5-N6-C7-C8 -178°   12.6
5          C2-C3-C4-C5 -35°; C4-C5-N6-C7 173°; C5-N6-C7-C8 1°      17.6

## C/C=C\C=C/NC(C)=O

conformer  shape                                                   energy above the lowest (kJ/mol)
1          C2-C3-C4-C5 -180°; C4-C5-N6-C7 -180°; C5-N6-C7-C8 178°  0.0
2          C2-C3-C4-C5 53°; C4-C5-N6-C7 180°; C5-N6-C7-C8 -175°    2.9
3          C2-C3-C4-C5 -180°; C4-C5-N6-C7 180°; C5-N6-C7-C8 1°     5.2
4          C2-C3-C4-C5 54°; C4-C5-N6-C7 -178°; C5-N6-C7-C8 1°      9.0

## C/C=C\C=C\NC(C)=O

conformer  shape                                                  energy above the lowest (kJ/mol)
1          C2-C3-C4-C5 180°; C4-C5-N6-C7 -180°; C5-N6-C7-C8 178°  0.0
2          C2-C3-C4-C5 180°; C4-C5-N6-C7 180°; C5-N6-C7-C8 0°     5.1
3          C2-C3-C4-C5 179°; C4-C5-N6-C7 -1°; C5-N6-C7-C8 -178°   7.1
4          C2-C3-C4-C5 -34°; C4-C5-N6-C7 180°; C5-N6-C7-C8 179°   12.1
5          C2-C3-C4-C5 -180°; C4-C5-N6-C7 0°; C5-N6-C7-C8 0°      18.9

## C/C=C/C=C\OC(F)(F)F

conformer  shape                                                   energy above the lowest (kJ/mol)
1          C2-C3-C4-C5 -180°; C4-C5-O6-C7 180°; C5-O6-C7-F8 -180°  0.0
2          C2-C3-C4-C5 -2°; C4-C5-O6-C7 -180°; C5-O6-C7-F8 179°    11.1
3          C2-C3-C4-C5 -180°; C4-C5-O6-C7 2°; C5-O6-C7-F8 59°      21.9

## C/C=C\C=C/OC(F)(F)F

conformer  shape                                                  energy above the lowest (kJ/mol)
1          C2-C3-C4-C5 -180°; C4-C5-O6-C7 -180°; C5-O6-C7-F8 60°  0.0
2          C2-C3-C4-C5 50°; C4-C5-O6-C7 -164°; C5-O6-C7-F8 -180°  11.1
3          C2-C3-C4-C5 180°; C4-C5-O6-C7 0°; C5-O6-C7-F8 61°      23.5